## Fish of single atoms of C and O, C7O8, computed

Start (Å):
O (4.30, -0.05, -0.04); C (2.96, 0.71, -0.02); O (1.58, 1.35, -0.02); C (0.20, 2.05, -0.01); O (-0.93, 1.32, 0.06); C (-2.07, 0.36, 0.10); O (-3.26, -0.66, -0.04); C (-4.33, -1.51, 0.06); O (-4.28, -0.05, 0.02); C (-4.24, 1.56, 0.05); O (-3.24, 0.65, -0.05); C (-0.93, -1.28, -0.07); O (0.29, -2.08, 0.02); C (1.64, -1.45, 0.02); O (2.97, -0.67, -0.02)

Relaxed: C3O, 3 CO2 and CO
Energy released: 5161 kJ/mol, ±2%

Relaxed positions (Å):
O 4.11 1.30 -0.10
C 2.97 1.54 -0.15
O 1.84 1.79 -0.20
C -0.30 4.09 -0.15
O -1.13 3.32 -0.15
C -1.50 0.04 0.01
O -4.01 -1.75 -0.10
C -4.88 -2.74 0.06
O -5.57 -1.62 -0.00
C -3.57 1.39 -0.19
O -2.60 0.75 -0.10
C -0.60 -0.83 0.12
O 1.41 -3.33 0.60
C 1.95 -2.34 0.34
O 2.54 -1.38 0.07

Heated to 2200 K, 1.5 ps at each temperature: 3 CO2, 2 CO and C2


## Snake of single atoms of Al, Cl and H, Al4H4Cl4

Start (Å):
Cl (0.02, 0.03, 0.04); H (0.80, 1.35, -0.08); Al (1.99, 2.08, 0.05); Cl (3.04, 1.06, -0.02); H (3.82, -0.26, 0.04); Al (4.66, -1.40, 0.10); Cl (5.97, -1.96, 0.15); H (6.92, -0.85, -0.01); Al (7.75, 0.47, -0.08); Cl (8.48, 1.56, -0.00); H (9.91, 1.83, 0.06); Al (10.81, 0.66, 0.02)

Relaxed: Al3HCl3, AlH2 and HCl
Energy released: 56.3 eV, ±2%

Relaxed positions (Å):
Cl 1.88 0.96 -0.26
H 2.14 -0.13 0.38
Al 4.10 3.19 0.73
Cl 5.55 2.87 -1.15
H 7.91 -1.78 -2.05
Al 4.97 -1.03 -0.10
Cl 3.45 -2.01 1.03
H 6.75 -1.54 0.47
Al 7.21 -0.82 -1.02
Cl 5.31 0.87 1.48
H 7.87 2.52 0.79
Al 7.03 1.48 -0.04

Heated to 2200 K, 1.5 ps at each temperature: AlH2, AlHCl, HCl and 2 AlCl


## Snake of single atoms of H, O and Si, Si4H4O4

Start (Å):
Si -0.04 0.00 0.08
O 0.59 1.26 0.02
H 1.84 1.95 -0.10
Si 2.90 1.10 0.02
O 3.57 -0.19 -0.05
H 4.37 -1.36 -0.05
Si 5.69 -1.98 0.12
O 6.51 -0.83 0.08
H 7.26 0.31 0.01
Si 8.08 1.49 0.03
O 9.26 1.76 -0.06
H 10.15 0.56 0.10

Relaxed: Si4H4O4
Energy released: 23.1 eV, ±2%

Relaxed positions (Å):
Si 2.65 -0.14 1.33
O 3.41 1.07 0.49
H 4.11 1.93 -1.80
Si 4.59 1.14 -0.66
O 3.34 -1.50 0.71
H 3.95 -2.75 -1.43
Si 4.50 -1.81 -0.42
O 4.85 -0.40 -1.16
H 7.62 2.27 -0.62
Si 6.48 2.08 0.32
O 6.90 1.06 1.55
H 7.79 1.11 1.89


## Spiral of single atoms of H, H28

Start (Å):
H (-0.86, 0.02, -0.12); H (-0.58, -0.85, -0.03); H (0.16, -1.11, 0.09); H (0.84, -1.03, -0.10); H (1.46, -0.47, -0.02); H (1.61, 0.37, -0.10); H (1.32, 1.14, 0.09); H (0.83, 1.88, 0.11); H (0.15, 2.01, 0.04); H (-0.71, 1.98, 0.07); H (-1.57, 1.65, -0.08); H (-2.11, 0.84, 0.06); H (-2.46, 0.16, 0.02); H (-2.44, -0.65, 0.03); H (-2.16, -1.55, -0.03); H (-1.66, -2.13, 0.01); H (-0.97, -2.63, -0.04); H (-0.04, -2.76, -0.00); H (0.73, -2.90, -0.08); H (1.54, -2.66, 0.07); H (2.21, -2.08, -0.06); H (2.90, -1.52, -0.08); H (3.24, -0.69, -0.02); H (3.31, 0.13, 0.04); H (3.23, 0.91, -0.04); H (3.00, 1.79, -0.04); H (2.54, 2.40, -0.01); H (1.84, 3.08, -0.07)

Relaxed: 14 H2
Energy released: 2512 kJ/mol, ±2%

Relaxed positions (Å):
H -2.35 -0.49 -1.25
H -1.70 -0.36 -0.93
H 0.72 -2.09 -0.40
H 1.45 -2.11 -0.52
H 3.13 0.41 -0.45
H 3.00 1.14 -0.35
H 1.77 3.60 0.38
H 1.11 3.94 0.40
H -1.46 4.48 0.17
H -2.20 4.54 0.13
H -4.83 3.11 0.45
H -5.21 2.47 0.48
H -6.31 -0.06 0.47
H -6.25 -0.79 0.43
H -4.95 -3.40 0.31
H -4.39 -3.88 0.29
H -2.01 -5.39 0.22
H -1.27 -5.48 0.18
H 1.46 -5.91 0.05
H 2.18 -5.75 0.09
H 4.62 -4.26 -0.06
H 5.13 -3.72 -0.06
H 6.31 -1.09 0.08
H 6.39 -0.35 0.08
H 6.03 2.38 -0.11
H 5.77 3.08 -0.16
H 4.22 5.65 -0.15
H 4.96 5.68 -0.07


## Star of single atoms of C and N, C10N10

Start (Å):
C -0.46 3.96 -0.07
N -1.00 2.35 0.09
C -1.48 0.94 -0.09
N -1.96 -0.53 -0.01
C -2.40 -1.92 0.04
N -2.85 -3.43 -0.09
C -1.46 -3.01 -0.02
N -0.14 -2.29 -0.00
C 1.22 -1.28 0.10
N 2.28 -0.32 -0.00
C 3.59 0.64 -0.04
N 4.86 1.42 -0.01
C 2.37 1.64 -0.08
N 0.83 1.62 0.11
C -2.41 1.69 -0.08
N -3.78 1.68 0.02
C -3.68 0.67 0.13
N 1.45 -3.13 0.02
C 2.74 -4.12 -0.12
N 2.49 -2.12 -0.00

Relaxed: C6N5 and C4N5
Energy released: 43.7 eV, ±2%

Heated to 2200 K, 1.5 ps at each temperature: C4N3, C2N3 and 2 C2N2


## Wheel of single atoms of Br and K, K13Br13

Start (Å):
K (8.60, 3.11, -0.01); Br (6.96, 5.90, -0.06); K (4.66, 8.12, 0.02); Br (1.59, 8.94, -0.01); K (-1.51, 8.97, -0.04); Br (-4.63, 8.23, 0.09); K (-7.01, 5.78, 0.03); Br (-8.53, 3.15, 0.12); K (-9.30, -0.03, 0.06); Br (-8.53, -3.05, -0.07); K (-6.90, -5.90, 0.04); Br (-4.66, -8.10, -0.04); K (-1.65, -8.97, 0.06); Br (1.55, -9.01, -0.04); K (4.68, -8.12, 0.08); Br (7.04, -5.87, 0.04); K (8.49, -3.06, 0.05); Br (-6.21, -0.07, -0.05); K (-3.03, -0.00, -0.02); Br (0.06, -0.07, 0.07); K (3.12, -0.04, 0.02); Br (6.32, 0.00, -0.01); K (0.03, -6.30, -0.02); Br (-0.03, -3.08, -0.05); K (0.02, 3.10, -0.01); Br (0.03, 6.27, -0.01)

Relaxed: K13Br13
Energy released: 9.0 eV, ±2%

Relaxed positions (Å):
K (4.51, 2.60, 0.16); Br (2.86, 5.16, 0.17); K (1.21, 7.85, 0.04); Br (-0.39, 10.42, 0.02); K (-3.05, 8.89, 0.01); Br (-5.66, 7.23, -0.01); K (-4.13, 4.65, -0.02); Br (-2.68, 1.73, 0.03); K (-5.14, -0.32, -0.05); Br (-7.57, -2.12, -0.01); K (-5.83, -4.59, -0.07); Br (-4.05, -7.21, -0.21); K (-2.15, -9.54, -0.10); Br (0.45, -7.99, -0.19); K (2.89, -6.08, 0.02); Br (5.53, -4.43, 0.22); K (7.88, -2.53, 0.23); Br (-3.21, -2.80, -0.13); K (-0.74, -0.86, -0.00); Br (1.92, 0.81, 0.18); K (3.73, -1.76, 0.08); Br (6.36, 0.06, 0.10); K (-1.44, -5.37, -0.32); Br (1.12, -3.52, -0.12); K (0.16, 3.47, 0.16); Br (-1.41, 6.11, 0.02)